# Bird cut from diamond, C27H40, heated, 1.5 ps at each temperature, computed

{"temperature (K)": "300", "bonds left from before heating": "100%", "pieces": "1", "outcome": "holds its shape"}
{"temperature (K)": "700", "bonds left from before heating": "100%", "pieces": "1", "outcome": "holds its shape"}
{"temperature (K)": "1100", "bonds left from before heating": "100%", "pieces": "1", "outcome": "holds its shape"}
{"temperature (K)": "1600", "bonds left from before heating": "100%", "pieces": "1", "outcome": "holds its shape"}
{"temperature (K)": "2200", "bonds left from before heating": "100%", "pieces": "1", "outcome": "bends but holds"}


# Cactus cut from copper chloride, Cu10Cl10

Root-mean-square spreads of the atoms along three axes (Å): as cut 3.6 × 2.5 × 1.1, relaxed 2.5 × 2.0 × 1.4

Energy released: 11.1 eV, ±2%


# Rocket cut from different solids and heated, 1.5 ps at each temperature

cut from           atoms       300 K                         700 K                         1100 K                        1600 K                                 2200 K
germanium          Ge28H40     holds its shape               holds its shape               holds its shape               holds its shape                        bends but holds
silicon            H44Si38     holds its shape               holds its shape               holds its shape               bends but holds                        holds its shape
magnesium oxide    Mg20O20     holds its shape               holds its shape               bends but holds               rearranges                             loses its order
potassium bromide  K18Br18     bends but holds               bends but holds               bends but holds               rearranges                             loses its order
silicon carbide    C13H42Si15  holds its shape               holds its shape               holds its shape               holds its shape                        holds its shape
silver chloride    Ag16Cl16    loses its shape without heat  loses its shape without heat  loses its shape without heat  loses its shape without heat           loses its shape without heat
silver             Ag48        loses its shape without heat  loses its shape without heat  loses its shape without heat  loses its shape without heat           loses its shape without heat
silicon            H40Si28     holds its shape               holds its shape               holds its shape               holds its shape                        holds its shape
lithium fluoride   Li17F17     loses its shape without heat  loses its shape without heat  loses its shape without heat  loses its shape without heat           loses its shape without heat
potassium bromide  K20Br20     holds its shape               holds its shape               rearranges                    rearranges                             loses its order
germanium          Ge31H42     holds its shape               holds its shape               holds its shape               holds its shape                        holds its shape
lithium fluoride   Li21F21     bends but holds               rearranges                    rearranges                    loses its order                        loses its order and draws into a ball
zinc oxide         Zn12O12     bends but holds               bends but holds               rearranges                    rearranges                             loses its order and draws into a ball
potassium bromide  K21Br21     bends but holds               bends but holds               rearranges                    loses its order and draws into a ball  loses its order
potassium bromide  K17Br17     bends but holds               bends but holds               bends but holds               loses its order                        loses its order and sheds a piece
silicon carbide    C15H38Si12  holds its shape               holds its shape               holds its shape               holds its shape                        holds its shape
silicon            H44Si40     holds its shape               holds its shape               holds its shape               holds its shape                        holds its shape
germanium          Ge30H28     holds its shape               holds its shape               holds its shape               holds its shape                        bends but holds
potassium bromide  K21Br21     bends but holds               bends but holds               rearranges                    loses its order                        loses its order
copper             Cu46        loses its shape without heat  loses its shape without heat  loses its shape without heat  loses its shape without heat           loses its shape without heat
table salt         Na19Cl19    loses its shape without heat  loses its shape without heat  loses its shape without heat  loses its shape without heat           loses its shape without heat
germanium          Ge38H42     holds its shape               holds its shape               holds its shape               holds its shape                        holds its shape
silicon carbide    C14H44Si15  holds its shape               holds its shape               holds its shape               holds its shape                        holds its shape
silicon            H44Si46     holds its shape               holds its shape               holds its shape               holds its shape                        holds its shape
germanium          Ge28H36     holds its shape               holds its shape               holds its shape               holds its shape                        holds its shape
silicon            H50Si35     holds its shape               holds its shape               holds its shape               holds its shape                        holds its shape
silicon            H34Si29     bends but holds               holds its shape               holds its shape               bends but holds                        bends but holds
silicon carbide    C12H36Si14  holds its shape               holds its shape               holds its shape               holds its shape                        holds its shape
silicon            H40Si28     holds its shape               holds its shape               holds its shape               holds its shape                        holds its shape
silicon            H34Si39     holds its shape               holds its shape               holds its shape               holds its shape                        holds its shape
germanium          Ge34H44     holds its shape               holds its shape               holds its shape               holds its shape                        loses a piece
diamond            C36H46      holds its shape               holds its shape               holds its shape               holds its shape                        holds its shape
zinc sulfide       Zn12S12     bends but holds               bends but holds               bends but holds               rearranges                             loses its order
diamond            C33H48      holds its shape               holds its shape               holds its shape               holds its shape                        holds its shape
gold               Au46        loses its shape without heat  loses its shape without heat  loses its shape without heat  loses its shape without heat           loses its shape without heat
potassium bromide  K21Br21     bends but holds               bends but holds               rearranges                    rearranges                             loses its order and sheds a piece
silicon carbide    C20H46Si19  holds its shape               holds its shape               holds its shape               holds its shape                        holds its shape
diamond            C35H50      holds its shape               holds its shape               holds its shape               holds its shape                        holds its shape
potassium bromide  K23Br23     loses its shape without heat  loses its shape without heat  loses its shape without heat  loses its shape without heat           loses its shape without heat
gold               Au40        loses its shape without heat  loses its shape without heat  loses its shape without heat  loses its shape without heat           loses its shape without heat
lithium fluoride   Li16F16     loses its shape without heat  loses its shape without heat  loses its shape without heat  loses its shape without heat           loses its shape without heat
diamond            C33H30      holds its shape               holds its shape               holds its shape               holds its shape                        holds its shape
potassium bromide  K17Br17     loses its shape without heat  loses its shape without heat  loses its shape without heat  loses its shape without heat           loses its shape without heat
magnesium oxide    Mg19O19     bends but holds               bends but holds               bends but holds               rearranges                             loses its order and draws into a ball